**Calculated effects of one substituent (isolated molecules, 298.15 K, ±0.02 eV)**

Bond dissociation enthalpy:

{"substituent": "ethynyl", "molecule": "C#CCOC(=O)c1cccc(OC)c1", "product": "C#C[CH]OC(=O)c1cccc(OC)c1 + [H]", "bond_dissociation_enthalpy_ev": 3.784}
{"substituent": "formyl", "molecule": "COc1cccc(C(=O)OCC=O)c1", "product": "COc1cccc(C(=O)O[CH]C=O)c1 + [H]", "bond_dissociation_enthalpy_ev": 3.842}
{"substituent": "methoxycarbonyl", "molecule": "COC(=O)COC(=O)c1cccc(OC)c1", "product": "COC(=O)[CH]OC(=O)c1cccc(OC)c1 + [H]", "bond_dissociation_enthalpy_ev": 3.980}
{"substituent": "nitro", "molecule": "COc1cccc(C(=O)OC[N+](=O)[O-])c1", "product": "COc1cccc(C(=O)O[CH][N+](=O)[O-])c1 + [H]", "bond_dissociation_enthalpy_ev": 4.197}
{"substituent": "chloro", "molecule": "COc1cccc(C(=O)OCCl)c1", "product": "COc1cccc(C(=O)O[CH]Cl)c1 + [H]", "bond_dissociation_enthalpy_ev": 4.258}

Proton affinity:

{"substituent": "formyl", "molecule": "O=Cc1cccc(NCO)c1", "product": "O=Cc1cccc([NH2+]CO)c1", "proton_affinity_ev": 9.133}
{"substituent": "acetoxy", "molecule": "CC(=O)Oc1cccc(NCO)c1", "product": "CC(=O)Oc1cccc([NH2+]CO)c1", "proton_affinity_ev": 9.363}
{"substituent": "methylthio", "molecule": "CSc1cccc(NCO)c1", "product": "CSc1cccc([NH2+]CO)c1", "proton_affinity_ev": 9.374}
{"substituent": "methoxy", "molecule": "COc1cccc(NCO)c1", "product": "COc1cccc([NH2+]CO)c1", "proton_affinity_ev": 9.420}
{"substituent": "acetamido", "molecule": "CC(=O)Nc1cccc(NCO)c1", "product": "CC(=O)Nc1cccc([NH2+]CO)c1", "proton_affinity_ev": 9.491}

{"substituent": "hydroxy", "molecule": "O=C(O)C(O)C(=O)CO", "product": "O=C(O)C(O)C(=[OH+])CO", "proton_affinity_ev": 8.222}
{"substituent": "H", "molecule": "CC(=O)C(O)C(=O)O", "product": "CC(=[OH+])C(O)C(=O)O", "proton_affinity_ev": 8.432}
{"substituent": "vinyl", "molecule": "C=CCC(=O)C(O)C(=O)O", "product": "C=CCC(=[OH+])C(O)C(=O)O", "proton_affinity_ev": 8.491}
{"substituent": "4-methylphenyl", "molecule": "Cc1ccc(CC(=O)C(O)C(=O)O)cc1", "product": "Cc1ccc(CC(=[OH+])C(O)C(=O)O)cc1", "proton_affinity_ev": 8.668}
{"substituent": "trimethylsilyl", "molecule": "C[Si](C)(C)CC(=O)C(O)C(=O)O", "product": "C[Si](C)(C)CC(=[OH+])C(O)C(=O)O", "proton_affinity_ev": 8.980}